Conformers (calculated, isolated molecules, atoms numbered as in the SMILES, hydrogens last, ±0.1 kcal/mol)

C[C@@H]1CC[C@@](C#N)([C@@H](Br)Nc2nccc3cccc(N)c23)C1:

conformer: shape | energy above the lowest (kcal/mol)
- 1: C4-C5-C8-Br9 65°; C5-C8-N10-C11 162°; C8-N10-C11-N12 -2°; C18-C19-N20-H38 -7° | 0.00
- 2: C4-C5-C8-Br9 173°; C5-C8-N10-C11 163°; C8-N10-C11-N12 -38°; C18-C19-N20-H38 0° | 0.15
- 3: C4-C5-C8-Br9 171°; C5-C8-N10-C11 157°; C8-N10-C11-N12 -15°; C18-C19-N20-H38 -2° | 0.53
- 4: C4-C5-C8-Br9 57°; C5-C8-N10-C11 162°; C8-N10-C11-N12 -3°; C18-C19-N20-H38 -130° | 0.62

C[C@@H]1CC[C@@](C#N)([C@H](Br)Nc2nccc3cccc(N)c23)C1:

- 1: C4-C5-C8-Br9 64°; C5-C8-N10-C11 -163°; C8-N10-C11-N12 3°; C18-C19-N20-H38 130° | 0.00
- 2: C4-C5-C8-Br9 -55°; C5-C8-N10-C11 -162°; C8-N10-C11-N12 35°; C18-C19-N20-H38 -123° | 0.03
- 3: C4-C5-C8-Br9 -55°; C5-C8-N10-C11 -162°; C8-N10-C11-N12 35°; C18-C19-N20-H38 -123° | 0.09
- 4: C4-C5-C8-Br9 -57°; C5-C8-N10-C11 -163°; C8-N10-C11-N12 38°; C18-C19-N20-H38 -123° | 0.23
- 5: C4-C5-C8-Br9 54°; C5-C8-N10-C11 -160°; C8-N10-C11-N12 1°; C18-C19-N20-H38 129° | 0.78